Bond dissociation enthalpies of CCC(O)(C#N)C(N)=O, calculated (gas phase, 298.15 K, ±0.02 eV):

bond,radicals formed,bond dissociation enthalpy (eV)
N-H,CCC(O)(C#N)C([NH])=O + hydrogen atom ([H]),5.001
O-H,CCC([O])(C#N)C(N)=O + hydrogen atom ([H]),4.703
C-N,CCC(O)([C]=O)C#N + amino radical ([NH2]),4.511
C-H,[CH2]CC(O)(C#N)C(N)=O + hydrogen atom ([H]),4.422
C-C,CC[C](O)C(N)=O + [C]#N,4.396
C-H,C[CH]C(O)(C#N)C(N)=O + hydrogen atom ([H]),4.354
C-C,methyl radical ([CH3]) + [CH2]C(O)(C#N)C(N)=O,4.022
C-O,CC[C](C#N)C(N)=O + hydroxyl radical ([OH]),3.588
C-C,CC[C](O)C#N + N[C]=O,3.241
C-C,ethyl radical ([CH2]C) + N#C[C](O)C(N)=O,3.061